Bond dissociation enthalpies of CSC(C)CCCN (computed, isolated molecules, 298.15 K, ±0.5 kcal/mol):

bond	radicals formed	bond dissociation enthalpy (kcal/mol)
C-H	[CH2]C(CCCN)SC + [H]	100.4
N-H	CSC(C)CCC[NH] + [H]	99.2
C-H	CSC(C)C[CH]CN + [H]	98.3
C-H	CSC(C)[CH]CCN + [H]	96.5
C-H	[CH2]SC(C)CCCN + [H]	93.4
C-H	CS[C](C)CCCN + [H]	92.6
C-H	CSC(C)CC[CH]N + [H]	92.2
C-C	[CH2]C(C)SC + [CH2]CN	88.1
C-N	[CH2]CCC(C)SC + [NH2]	85.8
C-C	CS[CH]CCCN + [CH3]	82.4
C-C	[CH2]CC(C)SC + [CH2]N	82.0
C-C	C[CH]SC + [CH2]CCN	81.8
C-S	[CH3] + CC([S])CCCN	73.4
C-S	C[S] + C[CH]CCCN	71.9